Conformers, computed (gas phase, atoms numbered as in the SMILES, hydrogens last, machine-learned potential, ±0.4 kJ/mol)

CN(C/C=N\O)c1nc[nH]n1:

conformer: shape | ΔE (kJ/mol)
- 1: C1-N2-C3-C4 -72°; N2-C3-C4-N5 160°; C4-N5-O6-H18 -179°; C1-N2-C7-N8 167° | 0.0
- 2: C1-N2-C3-C4 69°; N2-C3-C4-N5 -108°; C4-N5-O6-H18 -179°; C1-N2-C7-N8 -165° | 0.2
- 3: C1-N2-C3-C4 73°; N2-C3-C4-N5 -160°; C4-N5-O6-H18 178°; C1-N2-C7-N8 169° | 1.0
- 4: C1-N2-C3-C4 -146°; N2-C3-C4-N5 177°; C4-N5-O6-H18 180°; C1-N2-C7-N8 30° | 2.3

Sc1ccc(C2CC2)nc1:

- 1: H11-S1-C2-C3 -97°; C4-C5-C6-C7 -146° | 0.0
- 2: H11-S1-C2-C3 175°; C4-C5-C6-C7 34° | 6.3

C#CCS(=O)(=O)NCOC:

- 1: C2-C3-S4-O5 -54°; C3-S4-N7-C8 72°; S4-N7-C8-O9 -74°; N7-C8-O9-C10 -75° | 0.0
- 2: C2-C3-S4-O5 -55°; C3-S4-N7-C8 75°; S4-N7-C8-O9 -73°; N7-C8-O9-C10 178° | 2.0
- 3: C2-C3-S4-O5 -59°; C3-S4-N7-C8 -99°; S4-N7-C8-O9 -105°; N7-C8-O9-C10 72° | 3.5
- 4: C2-C3-S4-O5 65°; C3-S4-N7-C8 -74°; S4-N7-C8-O9 77°; N7-C8-O9-C10 -179° | 9.7
- 5: C2-C3-S4-O5 -170°; C3-S4-N7-C8 -59°; S4-N7-C8-O9 86°; N7-C8-O9-C10 -174° | 10.3

C=C(C)C=C=CNC(C)=O:

- 1: C1-C2-C4-C5 -180°; C5-C6-N7-C8 179°; C6-N7-C8-C9 -178° | 0.0
- 2: C1-C2-C4-C5 -178°; C5-C6-N7-C8 180°; C6-N7-C8-C9 0° | 8.3
- 3: C1-C2-C4-C5 -179°; C5-C6-N7-C8 19°; C6-N7-C8-C9 -179° | 11.6
- 4: C1-C2-C4-C5 7°; C5-C6-N7-C8 -180°; C6-N7-C8-C9 178° | 12.8
- 5: C1-C2-C4-C5 -177°; C5-C6-N7-C8 0°; C6-N7-C8-C9 0° | 13.6

CC(C)(C)C[C@@H](O)c1ccc(F)cc1:

- 1: C1-C2-C5-C6 -62°; C2-C5-C6-O7 74°; C5-C6-O7-H27 175°; C5-C6-C8-C9 97° | 0.0
- 2: C1-C2-C5-C6 -168°; C2-C5-C6-O7 172°; C5-C6-O7-H27 173°; C5-C6-C8-C9 118° | 0.3
- 3: C1-C2-C5-C6 -167°; C2-C5-C6-O7 176°; C5-C6-O7-H27 -50°; C5-C6-C8-C9 115° | 5.3
- 4: C1-C2-C5-C6 -59°; C2-C5-C6-O7 74°; C5-C6-O7-H27 80°; C5-C6-C8-C9 148° | 8.2

CC(=O)O[C@@H]1CO[C@@H](C(=O)N=[N+]=[N-])C1:

- 1: C1-C2-O4-C5 180°; C2-O4-C5-C6 -79°; O7-C8-C9-O10 22°; C8-C9-N11-N12 -176° | 0.0
- 2: C1-C2-O4-C5 179°; C2-O4-C5-C6 -170°; O7-C8-C9-O10 22°; C8-C9-N11-N12 -176° | 0.3
- 3: C1-C2-O4-C5 178°; C2-O4-C5-C6 -171°; O7-C8-C9-O10 22°; C8-C9-N11-N12 -176° | 0.3